Geometry and vibrations, computed (gas phase, Å, at the energy minimum):

**C=C(C)C[C@](N)(C#N)c1ccc(F)cc1, C12H13FN2**

Frequencies (harmonic, cm-1): 41, 56, 70, 107, 128, 153, 175, 189, 235, 251, 265, 339, 373, 375, 399, 415, 424, 454, 456, 509, 534, 595, 634, 643, 654, 727, 759, 823, 836, 846, 858, 870, 905, 930, 967, 978, 988, 1010, 1027, 1035, 1070, 1087, 1112, 1132, 1181, 1199, 1252, 1268, 1290, 1321, 1329, 1343, 1374, 1416, 1442, 1455, 1485, 1489, 1503, 1551, 1642, 1655, 1662, 1703, 2276, 3030, 3042, 3093, 3099, 3128, 3145, 3195, 3204, 3218, 3218, 3235, 3493, 3582
Zero-point energy: 6.134 eV
Entropy at 298.15 K (vibrations below 60 cm^-1 counted as 60): 497.9 J/(mol K)
Rotational constants (GHz): 0.933, 0.425, 0.386

28
C12H13FN2
H -2.43 0.61 -0.59
C 0.56 -0.73 -1.45
H -1.12 0.81 1.71
H 1.96 -0.96 2.74
C -0.37 0.02 1.79
C 0.12 -2.22 0.89
H -0.48 -0.46 2.76
F -0.06 1.34 -4.34
C -0.58 -0.46 -0.69
C -0.75 -1.03 0.71
H 2.20 2.19 0.84
H 0.76 1.80 -0.11
H -2.11 1.71 -2.81
C -1.37 1.03 -2.41
H 1.61 -0.32 -3.29
N 0.74 -3.18 1.06
H -2.44 -2.11 0.28
C 2.07 -0.04 2.19
N -2.15 -1.38 0.93
C 1.02 0.58 1.65
H 3.07 0.36 2.08
H 1.31 -1.41 -1.08
H -2.28 -1.75 1.86
C 1.16 1.88 0.90
H 0.59 2.66 1.41
C 0.74 -0.12 -2.69
C -1.54 0.42 -1.18
C -0.23 0.75 -3.14

**C=C(CN)c1ccc2[nH]nnc2c1C(=O)OC, C11H12N4O2**

Frequencies (harmonic, cm-1): 38, 56, 66, 83, 95, 115, 143, 154, 182, 207, 233, 257, 274, 292, 344, 348, 386, 424, 471, 483, 510, 588, 615, 628, 685, 711, 720, 746, 766, 810, 825, 828, 884, 908, 932, 947, 969, 973, 985, 1019, 1049, 1071, 1119, 1155, 1172, 1184, 1194, 1216, 1232, 1274, 1304, 1346, 1347, 1356, 1394, 1397, 1407, 1450, 1476, 1478, 1490, 1496, 1505, 1542, 1641, 1658, 1678, 1689, 1780, 3036, 3067, 3086, 3138, 3151, 3185, 3186, 3210, 3229, 3492, 3569, 3679
Zero-point energy: 6.189 eV
Entropy at 298.15 K (vibrations below 60 cm^-1 counted as 60): 528.0 J/(mol K)
Rotational constants (GHz): 0.629, 0.444, 0.304

29
C11H12N4O2
H 1.57 -1.77 -1.81
H -3.10 -1.23 -2.31
N 2.44 -1.30 -1.56
H 2.35 1.91 0.58
H -0.72 1.80 -1.96
N -1.49 -0.48 3.78
N -1.66 -0.74 2.53
C 1.04 0.76 -1.43
C 0.21 1.35 -2.29
C -0.39 -0.07 0.44
H 2.45 0.26 -2.94
C 1.26 1.34 2.31
N -0.41 0.32 3.93
H -3.29 -2.39 -0.98
C 1.51 1.35 0.95
C -0.67 -0.08 1.82
O -0.78 -1.76 -1.20
H 0.45 1.41 -3.34
C 0.15 0.60 2.72
H 1.90 1.87 3.00
H 3.18 0.63 -1.39
C -3.37 -1.34 -1.26
O -2.50 -0.54 -0.45
H 2.54 -1.43 -0.56
H -0.14 0.62 4.85
C 2.34 0.12 -1.87
C 0.70 0.66 0.01
H -4.37 -0.97 -1.08
C -1.22 -0.89 -0.50

**CO/C=C/[C@H](O)C1CCC1, C8H14O2**

Frequencies (harmonic, cm-1): 53, 69, 82, 131, 166, 201, 259, 285, 306, 324, 380, 402, 447, 521, 644, 660, 783, 796, 838, 910, 937, 963, 971, 973, 989, 1037, 1063, 1105, 1122, 1163, 1185, 1201, 1207, 1230, 1248, 1257, 1260, 1271, 1282, 1291, 1295, 1343, 1348, 1390, 1441, 1478, 1482, 1490, 1502, 1516, 1517, 1702, 2976, 3024, 3050, 3055, 3062, 3067, 3092, 3113, 3123, 3135, 3162, 3188, 3189, 3833
Zero-point energy: 5.739 eV
Entropy at 298.15 K (vibrations below 60 cm^-1 counted as 60): 431.9 J/(mol K)
Rotational constants (GHz): 2.486, 0.638, 0.552

24
C8H14O2
H -0.17 -2.90 1.06
H -0.38 3.94 0.15
O -1.75 2.79 -0.90
H -0.96 4.57 -1.41
H 1.51 -2.77 1.60
H -0.78 0.52 2.71
H -2.44 0.99 -0.36
H 0.22 3.24 -1.38
O -0.15 -0.11 2.35
H 1.12 -0.93 -1.85
C -0.39 -0.19 0.95
C -0.65 3.68 -0.88
H 0.45 1.78 0.40
H 1.68 -0.52 0.55
H -1.34 -0.71 0.76
H 2.29 -2.87 -0.78
C 0.61 -1.50 -1.09
C 1.21 -2.86 -0.65
H 0.79 -3.76 -1.09
C -1.55 1.60 -0.29
H -0.44 -1.61 -1.37
C -0.45 1.17 0.33
C 0.82 -2.51 0.81
C 0.73 -1.03 0.38

**Cc1noc(C(N)=O)c1S(=O)(=O)Nc1nsc(C(F)(F)F)n1, C8H6F3N5O4S2**

Frequencies (harmonic, cm-1): 17, 22, 30, 43, 67, 98, 103, 113, 136, 154, 168, 184, 195, 238, 257, 262, 296, 309, 323, 344, 351, 356, 361, 394, 437, 455, 522, 539, 546, 552, 567, 581, 629, 643, 661, 669, 680, 698, 743, 748, 763, 776, 792, 864, 921, 927, 1017, 1037, 1040, 1072, 1092, 1107, 1143, 1219, 1225, 1228, 1262, 1288, 1334, 1379, 1408, 1430, 1447, 1474, 1484, 1486, 1520, 1535, 1580, 1618, 1656, 1764, 3065, 3144, 3163, 3517, 3602, 3741
Zero-point energy: 4.625 eV
Entropy at 298.15 K (vibrations below 60 cm^-1 counted as 60): 616.0 J/(mol K)
Rotational constants (GHz): 0.392, 0.156, 0.147

28
C8H6F3N5O4S2
O -0.84 -3.07 -0.77
S 0.01 -2.19 -0.04
C -1.67 2.69 3.48
O -2.22 -0.40 -1.60
H -2.54 0.81 -3.78
H -0.83 0.91 -4.12
N -1.01 -1.29 0.88
C 0.72 -1.04 -1.15
C 3.28 -1.26 -0.58
C -1.35 -0.04 -2.37
N -1.54 0.63 2.13
C 0.09 -0.26 -2.07
H 3.16 -1.06 0.48
N -1.59 0.60 -3.54
O 1.06 -2.67 0.78
C 2.11 -0.74 -1.33
N 2.27 0.14 -2.28
F -2.47 2.20 4.41
H 4.18 -0.79 -0.96
F -2.40 3.41 2.63
F -0.79 3.50 4.07
S 0.77 1.48 2.67
O 0.99 0.44 -2.76
C -0.58 -0.18 1.59
N 0.69 0.12 1.76
H 3.36 -2.34 -0.70
H -1.91 -1.16 0.42
C -0.93 1.59 2.76

**CC(C)(C)c1cncc2cnccc12, C12H14N2**

Frequencies (harmonic, cm-1): 75, 103, 164, 180, 186, 220, 230, 285, 327, 337, 366, 378, 391, 441, 455, 487, 510, 560, 579, 608, 674, 710, 812, 812, 821, 849, 897, 917, 946, 950, 956, 965, 981, 1004, 1031, 1053, 1055, 1066, 1120, 1197, 1233, 1243, 1248, 1261, 1290, 1320, 1355, 1393, 1403, 1406, 1418, 1434, 1439, 1464, 1488, 1497, 1498, 1511, 1517, 1526, 1532, 1605, 1620, 1658, 3033, 3038, 3041, 3106, 3106, 3114, 3116, 3145, 3146, 3148, 3152, 3185, 3224, 3250
Zero-point energy: 6.438 eV
Entropy at 298.15 K (vibrations below 60 cm^-1 counted as 60): 443.3 J/(mol K)
Rotational constants (GHz): 1.159, 0.600, 0.433

28
C12H14N2
C 0.65 0.50 -0.71
C 2.06 1.41 -2.49
C -1.86 0.61 1.21
H 0.80 0.33 2.20
C 0.96 -0.77 -2.77
C 1.23 0.38 -2.00
H 2.49 1.30 -3.48
H -2.18 -1.79 2.30
C -0.89 -0.58 1.10
H -1.10 -2.74 1.28
H -2.63 0.53 0.44
H 1.41 -0.86 -3.76
H -0.36 -0.55 3.20
H 0.79 -1.42 2.18
C 0.97 1.69 -0.01
H -2.51 -1.94 0.58
C -0.36 -1.63 -1.13
C -0.19 -0.57 -0.26
H -1.38 1.57 1.10
H 2.04 3.53 -0.06
C 0.15 -0.54 2.23
H 0.59 1.89 0.97
C 1.80 2.62 -0.59
N 2.35 2.51 -1.83
N 0.20 -1.75 -2.37
H -2.35 0.59 2.18
H -0.98 -2.46 -0.85
C -1.72 -1.84 1.32